Conformers (computed, gas phase, atoms numbered as in the SMILES, hydrogens last, ±0.1 kcal/mol):

CC(=O)[C@H]1CN1c1ccncc1:

conformer: shape | energy above the lowest (kcal/mol)
1: C1-C2-C4-C5 -52°; C5-N6-C7-C8 -127° | 0.00
2: C1-C2-C4-C5 -35°; C5-N6-C7-C8 -128° | 0.11
3: C1-C2-C4-C5 -12°; C5-N6-C7-C8 -48° | 2.49
4: C1-C2-C4-C5 -53°; C5-N6-C7-C8 144° | 3.83

ClCOc1cccc(Cc2ccccc2)c1:

1: Cl1-C2-O3-C4 -78°; C2-O3-C4-C5 -173°; C7-C8-C9-C10 127°; C8-C9-C10-C11 -66° | 0.00
2: Cl1-C2-O3-C4 -78°; C2-O3-C4-C5 -173°; C7-C8-C9-C10 -113°; C8-C9-C10-C11 -115° | 0.42
3: Cl1-C2-O3-C4 -78°; C2-O3-C4-C5 7°; C7-C8-C9-C10 61°; C8-C9-C10-C11 -116° | 0.55
4: Cl1-C2-O3-C4 -79°; C2-O3-C4-C5 8°; C7-C8-C9-C10 -57°; C8-C9-C10-C11 127° | 0.56
5: Cl1-C2-O3-C4 80°; C2-O3-C4-C5 170°; C7-C8-C9-C10 -58°; C8-C9-C10-C11 -64° | 0.71